# Molecules in contact (calculated, isolated molecules, best geometry found, against the relaxed molecules far apart, from a machine-learned potential, ±0.1 kcal/mol)

pair,binding energy (kcal/mol)
C/C=C/C=C/N with c1ccsc1,3.5